Calculated heats of reaction (isolated molecules, 298.15 K, machine-learned potential, ±3 kJ/mol)

reaction	type	ΔH (kJ/mol)
COC(=O)C1COO1 + ClCl → COC(=O)C1OOC1Cl + Cl	chlorination of a saturated carbon	-130.4
CC1NCOCC1C=O + NO → CC1NCOCC1C=NO + O	oxime formation	-59.3
CP(C)C1NCCN1 + ClCl → CP(CCl)C1NCCN1 + Cl	chlorination of a saturated carbon	-111.5